**Geometry of CN[C@H]1CCN[C@H]2OCc3occc3[C@H]21, C11H16N2O2 (computed, isolated molecules, Å, at the energy minimum)**

31
CN[C@H]1CCN[C@H]2OCc3occc3[C@H]21
O -0.6652 0.5868 2.5782
H -1.7686 0.3949 0.0984
N 0.6973 -1.1350 1.7961
H 0.9981 -2.5547 -1.2535
C 0.8478 -1.7274 -0.5559
C -1.9316 -0.1690 -2.5588
H 0.1455 -3.0336 0.9919
C 0.7101 1.9590 -1.1109
O 1.4344 2.9473 0.7697
N -0.6024 -0.6294 -2.1858
H -1.2826 -1.8320 -0.5846
H 1.8750 -2.6851 1.0816
C -0.7286 0.0677 0.1850
H 1.3032 1.1279 2.9793
H 2.0500 3.7438 -1.0416
H 0.0634 2.3906 3.1095
H 0.7466 -1.4641 2.7522
C 1.4606 2.9639 -0.5977
C 0.6430 1.9004 1.1088
H -0.3343 -1.3972 -2.7875
H -1.4283 -1.0985 1.8582
H -2.1302 0.8017 -2.1067
H -1.9771 -0.0439 -3.6385
C 0.3977 1.5363 2.5236
C 0.1748 1.2509 0.0213
H 1.6382 -0.9936 -0.7188
H -2.7322 -0.8558 -2.2531
C 0.9024 -2.2431 0.8703
C -0.5706 -0.4546 1.6244
C -0.5027 -1.0798 -0.8053
H 0.5660 1.7257 -2.1496

Rotational constants (GHz): 0.792, 0.635, 0.447